# Reaction enthalpies from bond strengths, computed (gas phase, 298.15 K, bond dissociation enthalpies in kcal/mol, from a machine-learned potential, ±0.4 kcal/mol)

ClC1C=CCC1 + hydrogen sulfide (S) → SC1(Cl)C=CCC1 + hydrogen ([H][H]): ΔH 13.3 kcal/mol
  broken: C-H in ClC1C=CCC1 84.6, S-H in hydrogen sulfide (S) 90.9
  formed: C-S in SC1(Cl)C=CCC1 58.1, H-H in hydrogen ([H][H]) 104.1

N#CC1C=CCC1 + hydrogen ([H][H]) → hydrogen cyanide (C#N) + C1=CCCC1: ΔH -1.9 kcal/mol
  broken: C-C in N#CC1C=CCC1 104.5, H-H in hydrogen ([H][H]) 104.1
  formed: C-H in hydrogen cyanide (C#N) 126.3, C-H in C1=CCCC1 84.2